Reaction energies, computed (gas phase, 298.15 K, machine-learned potential, ±0.7 kcal/mol)

reaction: reaction enthalpy (kcal/mol)
CC(CCCN)c1ccccc1 + ClCl = CC(c1ccccc1)C(Cl)CCN + Cl: -31.5
CC(CCCN)c1ccccc1 + O[N+](=O)[O-] = CC(CCCN)c1ccccc1[N+](=O)[O-] + O: -27.7
C#CCN(C)C(=O)CC(F)(F)F + C = C#CCN(C)C(C)=O + CC(F)(F)F: -2.8
C#CCN(C)C(=O)CC(F)(F)F + O = C#CCNC + O=C(O)CC(F)(F)F: 5.2
c1cc2c(s1)CCC2 + ClCl = ClC1CCc2sccc21 + Cl: -31.1
c1cc2c(s1)CCC2 + ClCl = ClC1CCc2ccsc21 + Cl: -30.8
COC1CCC2CCCNC21 + ClCl = COC1CCC2(Cl)CCCNC12 + Cl: -34.1
COC1CCC2CCCNC21 + ClCl = ClCOC1CCC2CCCNC21 + Cl: -31.7
N#CCCC(=O)N=CC(=O)O + O = NC(=O)CCC(=O)N=CC(=O)O: -21.3
N#CCCC(=O)N=CC(=O)O + ClCl = N#CC(Cl)CC(=O)N=CC(=O)O + Cl: -22.5
C=CC1=CCC1 + O = CC(O)C1=CCC1: -7.4
C=CC1=CCC1 + Cl = CC(Cl)C1=CCC1: -13.0